Geometry (calculated, isolated molecules, Å, at the energy minimum)

**CC(C)[C@H]1CCO[C@](Br)(C(C)C)C[C@@H](C(=O)c2cnc[nH]2)C1, C17H27BrN2O2**

Rotational constants (GHz): 0.229, 0.196, 0.126

49
CC(C)[C@H]1CCO[C@](Br)(C(C)C)C[C@@H](C(=O)c2cnc[nH]2)C1 C17H27BrN2O2
C -0.9401 -2.4843 3.2564
C -1.9691 -1.5406 2.6436
C -2.4199 -0.5025 3.6667
C -1.4808 -0.9074 1.3251
C -2.6487 -0.2402 0.5780
C -2.7114 -0.5724 -0.9076
O -1.4668 -0.6078 -1.6049
C -0.7859 0.5525 -1.9098
Br -1.9854 1.8287 -2.9210
C 0.3525 0.1238 -2.8494
C 1.3133 1.2447 -3.2250
C -0.1590 -0.5797 -4.1020
C -0.3258 1.3440 -0.6899
C 0.4723 0.4797 0.3173
C 1.6626 1.2948 0.7773
O 1.5292 2.2836 1.4827
C 2.9934 0.8961 0.3364
C 3.5041 -0.1346 -0.4252
N 4.8601 -0.0233 -0.5414
C 5.1725 1.0623 0.1416
N 4.0881 1.6487 0.6865
C -0.3211 0.0627 1.5614
H -0.0616 -1.9476 3.6148
H -1.3685 -3.0083 4.1108
H -0.6094 -3.2312 2.5339
H -2.8416 -2.1463 2.3761
H -3.1583 0.1837 3.2513
H -1.5756 0.0881 4.0237
H -2.8676 -0.9909 4.5318
H -1.1100 -1.7296 0.7027
H -3.5966 -0.5969 0.9907
H -2.6458 0.8370 0.7419
H -3.3918 0.1020 -1.4292
H -3.0801 -1.5901 -1.0265
H 0.9026 -0.6189 -2.2616
H 2.0643 0.8529 -3.9100
H 0.7859 2.0537 -3.7296
H 1.8433 1.6541 -2.3666
H 0.6757 -1.0552 -4.6158
H -0.6128 0.1375 -4.7843
H -0.8956 -1.3407 -3.8585
H -1.1780 1.7981 -0.1930
H 0.2779 2.1760 -1.0469
H 0.8359 -0.4199 -0.1814
H 2.9687 -0.9437 -0.8909
H 6.1674 1.4538 0.2633
H 4.0348 2.4776 1.2540
H 0.3873 -0.3953 2.2561
H -0.6847 0.9711 2.0460

**CC(C)[C@H]1CCS[C@H]1[N+](=O)[O-], C7H13NO2S**

Rotational constants (GHz): 1.230, 0.882, 0.646

24
CC(C)[C@H]1CCS[C@H]1[N+](=O)[O-] C7H13NO2S
C 0.3926 2.0048 1.0905
C 0.6482 0.5203 0.8456
C 2.1496 0.2503 0.8335
C 0.0038 0.0536 -0.4633
C 0.2662 -1.4054 -0.8353
C -0.6110 -1.7461 -2.0351
S -2.1203 -0.7264 -1.9021
C -1.5200 0.2377 -0.5219
N -2.1530 -0.2094 0.7858
O -2.6773 0.6644 1.4610
O -2.0716 -1.3848 1.0975
H 0.8132 2.6008 0.2777
H 0.8709 2.3218 2.0164
H -0.6684 2.2329 1.1740
H 0.2071 -0.0538 1.6665
H 2.3766 -0.8120 0.7671
H 2.6070 0.6328 1.7452
H 2.6216 0.7540 -0.0128
H 0.3838 0.6884 -1.2722
H 1.3146 -1.5624 -1.0828
H 0.0113 -2.0456 0.0075
H -0.8961 -2.7943 -2.0533
H -0.1216 -1.4946 -2.9737
H -1.8273 1.2732 -0.6158

**CC(C)[C@H]1CCS[C@@H]1[N+](=O)[O-], C7H13NO2S**

Rotational constants (GHz): 1.167, 0.891, 0.598

24
CC(C)[C@H]1CCS[C@@H]1[N+](=O)[O-] C7H13NO2S
C -2.3132 0.2297 -0.5703
C -0.8538 0.0206 -0.9580
C -0.4065 1.1190 -1.9175
C 0.0424 -0.0286 0.2818
C -0.3909 -1.0488 1.3368
C 0.8027 -1.2695 2.2476
S 2.1852 -1.5112 1.1035
C 1.5072 -0.3388 -0.0840
N 2.3457 0.9261 -0.0739
O 3.0858 1.0977 -1.0300
O 2.2453 1.6728 0.8849
H -2.4282 1.1576 -0.0062
H -2.9351 0.3031 -1.4618
H -2.6966 -0.5874 0.0383
H -0.7670 -0.9471 -1.4650
H -0.4797 2.0953 -1.4345
H 0.6224 0.9885 -2.2522
H -1.0417 1.1357 -2.8021
H 0.0453 0.9571 0.7544
H -0.6610 -1.9910 0.8551
H -1.2542 -0.6890 1.8958
H 0.9929 -0.4053 2.8818
H 0.7165 -2.1601 2.8654
H 1.6365 -0.7263 -1.0897

**CC(C)[C@H]1CCSC[C@H]1C, C9H18S**

Rotational constants (GHz): 1.964, 0.760, 0.675

28
CC(C)[C@H]1CCSC[C@H]1C C9H18S
C 0.9008 0.8897 2.0248
C 0.6630 -0.4891 1.4103
C 1.9913 -1.1788 1.1194
C -0.2886 -0.5242 0.1945
C -1.5847 0.2359 0.4837
C -2.6740 -0.0382 -0.5424
S -2.1936 0.4919 -2.2001
C -0.6654 -0.4668 -2.2875
C 0.3301 -0.1517 -1.1680
C 0.8599 1.2745 -1.2891
H -0.0300 1.3648 2.3302
H 1.4124 1.5634 1.3410
H 1.5243 0.7888 2.9139
H 0.1536 -1.0817 2.1783
H 1.8397 -2.1658 0.6800
H 2.5648 -1.3035 2.0378
H 2.6006 -0.5938 0.4293
H -0.5704 -1.5814 0.0900
H -1.9491 -0.0608 1.4725
H -1.4002 1.3104 0.5215
H -2.9173 -1.1029 -0.5701
H -3.5858 0.5075 -0.3037
H -0.2267 -0.2438 -3.2600
H -0.9250 -1.5279 -2.2724
H 1.1722 -0.8310 -1.3323
H 1.7595 1.4150 -0.6938
H 0.1225 2.0124 -0.9798
H 1.1163 1.4871 -2.3279